A relaxed molecule, computed positions (Å). Atoms in the order of the SMILES, hydrogens last

C=CO[C@H](/C=C\[N+](=O)[O-])P(C)C

atom  x (Å)  y (Å)  z (Å)
C1    0.04   -1.77  2.68
C2    1.09   -1.93  1.87
O3    1.43   -1.18  0.79
C4    0.56   -0.10  0.47
C5    -0.67  -0.64  -0.17
C6    -1.92  -0.18  -0.21
N7    -2.39  0.99   0.50
O8    -1.62  1.60   1.22
O9    -3.57  1.28   0.32
P10   1.59   0.98   -0.66
C11   0.35   2.22   -1.19
C12   1.63   -0.07  -2.17
H13   -0.70  -0.99  2.56
H14   -0.08  -2.46  3.50
H15   1.81   -2.72  2.02
H16   0.34   0.49   1.36
H17   -0.50  -1.55  -0.74
H18   -2.72  -0.65  -0.77
H19   0.81   2.82   -1.98
H20   0.10   2.88   -0.36
H21   -0.57  1.77   -1.58
H22   2.25   0.44   -2.91
H23   2.11   -1.02  -1.93
H24   0.65   -0.25  -2.60

Bonds of each atom but hydrogen, with their lengths:
C1: C2 1.34, H13 1.08, H14 1.08
C2: C1 1.34, O3 1.36, H15 1.08
O3: C2 1.36, C4 1.42
C4: O3 1.42, C5 1.49, P10 1.87, H16 1.09
C5: C4 1.49, C6 1.33, H17 1.09
C6: C5 1.33, N7 1.45, H18 1.08
N7: C6 1.45, O8 1.22, O9 1.23
O8: N7 1.22
O9: N7 1.23
P10: C4 1.87, C11 1.83, C12 1.84
C11: P10 1.83, H19 1.09, H20 1.09, H21 1.10
C12: P10 1.84, H22 1.09, H23 1.09, H24 1.09

Angles: C1–C2–O3 128°, C2–O3–C4 116°, O3–C4–C5 109°, O3–C4–P10 104°, C5–C4–P10 114°, C4–C5–C6 132°, C5–C6–N7 125°, C6–N7–O8 119°, C6–N7–O9 116°, O8–N7–O9 125°, C4–P10–C11 101°, C4–P10–C12 100°, C11–P10–C12 99°

C4 [C@H]: H16, C5, P10 anticlockwise seen from O3
C5=C6 Z: C4 and N7 on the same side